**Reaction thermochemistry, computed (isolated molecules, 298.15 K, ±2 kJ/mol)**

{"reaction": "COCC(C)Br ⇌ C=CCOC + hydrogen bromide (Br)", "type": "loss of hydrogen bromide", "delta_h_kj_per_mol": 85.5, "gibbs_energy_of_reaction_kj_per_mol": 41.4}
{"reaction": "COCC(C)Br + hydrogen chloride (Cl) ⇌ COCC(C)Cl + hydrogen bromide (Br)", "type": "exchange of bromine for chlorine", "delta_h_kj_per_mol": 7.9, "gibbs_energy_of_reaction_kj_per_mol": 7.8}
{"reaction": "COCC(C)Br + ammonia (N) ⇌ COCC(C)N + hydrogen bromide (Br)", "type": "exchange of bromine for amino", "delta_h_kj_per_mol": 16.7, "gibbs_energy_of_reaction_kj_per_mol": 20.0}
{"reaction": "COCC(C)Br + methane (C) ⇌ bromoethane (CCBr) + CCOC", "type": "exchange of groups with methane", "delta_h_kj_per_mol": 20.3, "gibbs_energy_of_reaction_kj_per_mol": 11.7}
{"reaction": "COCC(C)Br + chlorine (ClCl) ⇌ COC(Cl)C(C)Br + hydrogen chloride (Cl)", "type": "chlorination of a saturated carbon", "delta_h_kj_per_mol": -139.4, "gibbs_energy_of_reaction_kj_per_mol": -135.8}
{"reaction": "COCC(C)Br ⇌ CC=COC + hydrogen bromide (Br)", "type": "loss of hydrogen bromide", "delta_h_kj_per_mol": 61.0, "gibbs_energy_of_reaction_kj_per_mol": 18.2}
{"reaction": "COCC(C)Br + chlorine (ClCl) ⇌ COCC(C)(Cl)Br + hydrogen chloride (Cl)", "type": "chlorination of a saturated carbon", "delta_h_kj_per_mol": -112.8, "gibbs_energy_of_reaction_kj_per_mol": -109.3}
{"reaction": "COCCC(Cl)Br + methane (C) ⇌ CCCOC + ClCBr", "type": "exchange of groups with methane", "delta_h_kj_per_mol": 32.4, "gibbs_energy_of_reaction_kj_per_mol": 22.4}
{"reaction": "COCCC(Cl)Br ⇌ COCC=CBr + hydrogen chloride (Cl)", "type": "loss of hydrogen chloride", "delta_h_kj_per_mol": 63.7, "gibbs_energy_of_reaction_kj_per_mol": 17.2}
{"reaction": "COCCC(Cl)Br + water (O) ⇌ COCCC(O)Br + hydrogen chloride (Cl)", "type": "exchange of chlorine for hydroxyl", "delta_h_kj_per_mol": -12.4, "gibbs_energy_of_reaction_kj_per_mol": -7.2}
{"reaction": "COCCC(Cl)Br + methane (C) ⇌ CC(Cl)Br + CCOC", "type": "exchange of groups with methane", "delta_h_kj_per_mol": 13.9, "gibbs_energy_of_reaction_kj_per_mol": 5.0}
{"reaction": "COCCC(Cl)Br + hydrogen chloride (Cl) ⇌ COCCC(Cl)Cl + hydrogen bromide (Br)", "type": "exchange of bromine for chlorine", "delta_h_kj_per_mol": 13.2, "gibbs_energy_of_reaction_kj_per_mol": 12.6}
{"reaction": "COCCC(Cl)Br + chlorine (ClCl) ⇌ ClCOCCC(Cl)Br + hydrogen chloride (Cl)", "type": "chlorination of a saturated carbon", "delta_h_kj_per_mol": -134.0, "gibbs_energy_of_reaction_kj_per_mol": -130.1}
{"reaction": "COCCC(Cl)Br + ammonia (N) ⇌ COCCC(N)Cl + hydrogen bromide (Br)", "type": "exchange of bromine for amino", "delta_h_kj_per_mol": -16.3, "gibbs_energy_of_reaction_kj_per_mol": -12.2}
{"reaction": "COCCC(Cl)Br ⇌ COCC=CCl + hydrogen bromide (Br)", "type": "loss of hydrogen bromide", "delta_h_kj_per_mol": 69.1, "gibbs_energy_of_reaction_kj_per_mol": 23.5}
{"reaction": "COCCC(S)Br + hydrogen chloride (Cl) ⇌ COCCC(S)Cl + hydrogen bromide (Br)", "type": "exchange of bromine for chlorine", "delta_h_kj_per_mol": 9.5, "gibbs_energy_of_reaction_kj_per_mol": 9.1}
{"reaction": "COCCC(S)Br + methane (C) ⇌ CC(S)Br + CCOC", "type": "exchange of groups with methane", "delta_h_kj_per_mol": 14.6, "gibbs_energy_of_reaction_kj_per_mol": 5.1}
{"reaction": "COCCC(S)Br + ammonia (N) ⇌ COCCC(N)S + hydrogen bromide (Br)", "type": "exchange of bromine for amino", "delta_h_kj_per_mol": 7.9, "gibbs_energy_of_reaction_kj_per_mol": 12.1}
{"reaction": "COCCC(S)Br + chlorine (ClCl) ⇌ SC(Br)CCOCCl + hydrogen chloride (Cl)", "type": "chlorination of a saturated carbon", "delta_h_kj_per_mol": -134.1, "gibbs_energy_of_reaction_kj_per_mol": -130.7}
{"reaction": "COCCC(S)Br ⇌ COCC=CS + hydrogen bromide (Br)", "type": "loss of hydrogen bromide", "delta_h_kj_per_mol": 68.3, "gibbs_energy_of_reaction_kj_per_mol": 24.6}
{"reaction": "COCCC(S)Br + chlorine (ClCl) ⇌ COCC(Cl)C(S)Br + hydrogen chloride (Cl)", "type": "chlorination of a saturated carbon", "delta_h_kj_per_mol": -119.1, "gibbs_energy_of_reaction_kj_per_mol": -115.8}
{"reaction": "COCCC(S)Br + methane (C) ⇌ CCC(S)Br + dimethyl ether (COC)", "type": "exchange of groups with methane", "delta_h_kj_per_mol": 26.5, "gibbs_energy_of_reaction_kj_per_mol": 19.3}
{"reaction": "COCCCBr + hydrogen chloride (Cl) ⇌ COCCCCl + hydrogen bromide (Br)", "type": "exchange of bromine for chlorine", "delta_h_kj_per_mol": 9.2, "gibbs_energy_of_reaction_kj_per_mol": 8.7}
{"reaction": "COCCCBr + chlorine (ClCl) ⇌ COC(Cl)CCBr + hydrogen chloride (Cl)", "type": "chlorination of a saturated carbon", "delta_h_kj_per_mol": -144.1, "gibbs_energy_of_reaction_kj_per_mol": -141.0}
{"reaction": "COCCCBr ⇌ C=CCOC + hydrogen bromide (Br)", "type": "loss of hydrogen bromide", "delta_h_kj_per_mol": 79.0, "gibbs_energy_of_reaction_kj_per_mol": 34.7}
{"reaction": "COCCCBr + methane (C) ⇌ bromoethane (CCBr) + CCOC", "type": "exchange of groups with methane", "delta_h_kj_per_mol": 13.8, "gibbs_energy_of_reaction_kj_per_mol": 4.9}
{"reaction": "COCCCBr + ammonia (N) ⇌ COCCCN + hydrogen bromide (Br)", "type": "exchange of bromine for amino", "delta_h_kj_per_mol": 26.9, "gibbs_energy_of_reaction_kj_per_mol": 28.1}
{"reaction": "COCCCBr + chlorine (ClCl) ⇌ COCCC(Cl)Br + hydrogen chloride (Cl)", "type": "chlorination of a saturated carbon", "delta_h_kj_per_mol": -112.0, "gibbs_energy_of_reaction_kj_per_mol": -109.6}
{"reaction": "COCCCBr + methane (C) ⇌ bromomethane (CBr) + CCCOC", "type": "exchange of groups with methane", "delta_h_kj_per_mol": 21.4, "gibbs_energy_of_reaction_kj_per_mol": 15.3}
{"reaction": "CP(C)C(Br)CF + chlorine (ClCl) ⇌ CP(C)C(Cl)(Br)CF + hydrogen chloride (Cl)", "type": "chlorination of a saturated carbon", "delta_h_kj_per_mol": -109.0, "gibbs_energy_of_reaction_kj_per_mol": -105.3}
{"reaction": "CP(C)C(Br)CF + chlorine (ClCl) ⇌ CP(CCl)C(Br)CF + hydrogen chloride (Cl)", "type": "chlorination of a saturated carbon", "delta_h_kj_per_mol": -105.9, "gibbs_energy_of_reaction_kj_per_mol": -103.2}
{"reaction": "CP(C)C(Br)CF + ammonia (N) ⇌ CP(C)C(N)CF + hydrogen bromide (Br)", "type": "exchange of bromine for amino", "delta_h_kj_per_mol": 20.9, "gibbs_energy_of_reaction_kj_per_mol": 22.6}
{"reaction": "CP(C)C(Br)CF + hydrogen chloride (Cl) ⇌ CP(C)C(Cl)CF + hydrogen bromide (Br)", "type": "exchange of bromine for chlorine", "delta_h_kj_per_mol": 11.1, "gibbs_energy_of_reaction_kj_per_mol": 10.0}
{"reaction": "CP(C)C(Br)CF + methane (C) ⇌ CC(Br)P(C)C + fluoromethane (CF)", "type": "exchange of groups with methane", "delta_h_kj_per_mol": 16.4, "gibbs_energy_of_reaction_kj_per_mol": 10.6}
{"reaction": "CP(C)C(Br)CF + methane (C) ⇌ CCF + CP(C)CBr", "type": "exchange of groups with methane", "delta_h_kj_per_mol": 7.2, "gibbs_energy_of_reaction_kj_per_mol": -2.6}
{"reaction": "CP(C)C(Br)CF ⇌ CP(C)C=CF + hydrogen bromide (Br)", "type": "loss of hydrogen bromide", "delta_h_kj_per_mol": 60.5, "gibbs_energy_of_reaction_kj_per_mol": 13.8}
{"reaction": "CP(C)C(Br)CO ⇌ CP(C)C(Br)C=O + hydrogen ([H][H])", "type": "loss of hydrogen from the alcohol", "delta_h_kj_per_mol": 84.4, "gibbs_energy_of_reaction_kj_per_mol": 47.3}
{"reaction": "CP(C)C(Br)CO + chlorine (ClCl) ⇌ CP(C)C(Br)C(O)Cl + hydrogen chloride (Cl)", "type": "chlorination of a saturated carbon", "delta_h_kj_per_mol": -133.8, "gibbs_energy_of_reaction_kj_per_mol": -129.8}
{"reaction": "CP(C)C(Br)CO + chlorine (ClCl) ⇌ CP(CCl)C(Br)CO + hydrogen chloride (Cl)", "type": "chlorination of a saturated carbon", "delta_h_kj_per_mol": -107.7, "gibbs_energy_of_reaction_kj_per_mol": -103.8}
{"reaction": "CP(C)C(Br)CO + methane (C) ⇌ CC(Br)P(C)C + methanol (CO)", "type": "exchange of groups with methane", "delta_h_kj_per_mol": 27.3, "gibbs_energy_of_reaction_kj_per_mol": 18.3}
{"reaction": "CP(C)C(Br)CO ⇌ C=C(Br)P(C)C + water (O)", "type": "loss of water", "delta_h_kj_per_mol": 38.9, "gibbs_energy_of_reaction_kj_per_mol": -8.4}
{"reaction": "CP(C)C(Br)CO ⇌ CP(C)C=CO + hydrogen bromide (Br)", "type": "loss of hydrogen bromide", "delta_h_kj_per_mol": 45.2, "gibbs_energy_of_reaction_kj_per_mol": 0.0}
{"reaction": "CP(C)C(Br)CO + hydrogen chloride (Cl) ⇌ CP(C)C(Cl)CO + hydrogen bromide (Br)", "type": "exchange of bromine for chlorine", "delta_h_kj_per_mol": 10.9, "gibbs_energy_of_reaction_kj_per_mol": 10.7}
{"reaction": "CP(C)C(Br)CO + methane (C) ⇌ ethanol (CCO) + CP(C)CBr", "type": "exchange of groups with methane", "delta_h_kj_per_mol": 21.2, "gibbs_energy_of_reaction_kj_per_mol": 11.0}
{"reaction": "CP(C)CCBr + chlorine (ClCl) ⇌ CP(C)C(Cl)CBr + hydrogen chloride (Cl)", "type": "chlorination of a saturated carbon", "delta_h_kj_per_mol": -118.8, "gibbs_energy_of_reaction_kj_per_mol": -114.4}
{"reaction": "CP(C)CCBr + ammonia (N) ⇌ CP(C)CCN + hydrogen bromide (Br)", "type": "exchange of bromine for amino", "delta_h_kj_per_mol": 23.5, "gibbs_energy_of_reaction_kj_per_mol": 27.4}
{"reaction": "CP(C)CCBr + methane (C) ⇌ bromomethane (CBr) + CCP(C)C", "type": "exchange of groups with methane", "delta_h_kj_per_mol": 18.4, "gibbs_energy_of_reaction_kj_per_mol": 13.9}
{"reaction": "CP(C)CCBr + methane (C) ⇌ bromoethane (CCBr) + CP(C)C", "type": "exchange of groups with methane", "delta_h_kj_per_mol": 6.0, "gibbs_energy_of_reaction_kj_per_mol": 1.6}
{"reaction": "CP(C)CCBr + chlorine (ClCl) ⇌ CP(CCl)CCBr + hydrogen chloride (Cl)", "type": "chlorination of a saturated carbon", "delta_h_kj_per_mol": -111.9, "gibbs_energy_of_reaction_kj_per_mol": -105.9}
{"reaction": "CP(C)CCBr ⇌ C=CP(C)C + hydrogen bromide (Br)", "type": "loss of hydrogen bromide", "delta_h_kj_per_mol": 71.8, "gibbs_energy_of_reaction_kj_per_mol": 28.4}
{"reaction": "CP(C)CCBr + hydrogen chloride (Cl) ⇌ CP(C)CCCl + hydrogen bromide (Br)", "type": "exchange of bromine for chlorine", "delta_h_kj_per_mol": 9.5, "gibbs_energy_of_reaction_kj_per_mol": 9.4}
{"reaction": "CSC(Br)CC(C)=O + methane (C) ⇌ acetaldehyde (CC=O) + CCC(Br)SC", "type": "exchange of groups with methane", "delta_h_kj_per_mol": 36.7, "gibbs_energy_of_reaction_kj_per_mol": 28.4}
{"reaction": "CSC(Br)CC(C)=O + methanol (CO) ⇌ COC(C)(O)CC(Br)SC", "type": "addition of methanol to the carbonyl group", "delta_h_kj_per_mol": -37.0, "gibbs_energy_of_reaction_kj_per_mol": 22.6}
{"reaction": "CSC(Br)CC(C)=O + hydrogen cyanide (C#N) ⇌ CSC(Br)CC(C)(O)C#N", "type": "addition of hydrogen cyanide to the carbonyl group", "delta_h_kj_per_mol": -33.2, "gibbs_energy_of_reaction_kj_per_mol": 17.7}
{"reaction": "CSC(Br)CC(C)=O + water (O) ⇌ CSC(Br)CC(C)(O)O", "type": "hydration of the carbonyl group", "delta_h_kj_per_mol": -27.0, "gibbs_energy_of_reaction_kj_per_mol": 25.3}
{"reaction": "CSC(Br)CC(C)=O + hydrogen ([H][H]) ⇌ CSC(Br)CC(C)O", "type": "hydrogenation of the C=O bond", "delta_h_kj_per_mol": -59.6, "gibbs_energy_of_reaction_kj_per_mol": -21.2}
{"reaction": "CSC(Br)CC(C)=O + hydroxylamine (NO) ⇌ CSC(Br)CC(C)=NO + water (O)", "type": "oxime formation", "delta_h_kj_per_mol": -45.2, "gibbs_energy_of_reaction_kj_per_mol": -36.3}
{"reaction": "CSC(Br)CC(C)=O + methylamine (CN) ⇌ CN=C(C)CC(Br)SC + water (O)", "type": "imine formation with methylamine", "delta_h_kj_per_mol": -2.3, "gibbs_energy_of_reaction_kj_per_mol": 4.3}
{"reaction": "CSC(Br)CC(C)=O + hydrogen chloride (Cl) ⇌ CSC(Cl)CC(C)=O + hydrogen bromide (Br)", "type": "exchange of bromine for chlorine", "delta_h_kj_per_mol": 9.7, "gibbs_energy_of_reaction_kj_per_mol": 9.2}